Calculated proton affinities (gas phase, 298.15 K, ±2 kJ/mol)

**CC(C)N1CCC(F)C1**

ion formed,atom,proton affinity (kJ/mol)
CC(C)[NH+]1CCC(F)C1,N,967.8

**N#Cc1ccc(Cc2ccccc2)s1**

ion formed,atom,proton affinity (kJ/mol)
[NH+]#Cc1ccc(Cc2ccccc2)s1,N,836.7

**C=Cc1cccc(C(=O)NCCN)c1**

ion formed,atom,proton affinity (kJ/mol)
C=Cc1cccc(C(=O)NCC[NH3+])c1,N,978.0
C=Cc1cccc(C(=[OH+])NCCN)c1,O,938.9

**N#CCC=CC(=O)CC(N)=O**

ion formed,atom,proton affinity (kJ/mol)
N#CCC=CC(=O)CC(N)=[OH+],O,899.9
[NH+]#CCC=CC(=O)CC(N)=O,N,794.2

**O=[N+]([O-])c1ccc(C(O)Cl)cc1**

ion formed,atom,proton affinity (kJ/mol)
O=[N+]([O-])c1ccc(C([OH2+])Cl)cc1,O,723.2

**C=COC(C=C)CC#N**

ion formed,atom,proton affinity (kJ/mol)
C=COC(C=C)CC#[NH+],N,809.2
C=C[OH+]C(C=C)CC#N,O,777.5

**CC(C)c1cccc(S(=O)(=O)NCO)c1**

ion formed,atom,proton affinity (kJ/mol)
CC(C)c1cccc(S(=O)(=[OH+])NCO)c1,O,839.0
CC(C)c1cccc(S(=O)(=O)NC[OH2+])c1,O,822.6

**CC(C)(C)C(N)(O)c1ccsn1**

ion formed,atom,proton affinity (kJ/mol)
CC(C)(C)C([NH3+])(O)c1ccsn1,N,937.3
CC(C)(C)C(N)(O)c1ccs[nH+]1,N,918.9

**CS(=O)(=O)c1ccc(C#N)cn1**

ion formed,atom,proton affinity (kJ/mol)
CS(=O)(=O)c1ccc(C#N)c[nH+]1,N,851.5
CS(=O)(=[OH+])c1ccc(C#N)cn1,O,802.6
CS(=O)(=O)c1ccc(C#[NH+])cn1,N,766.4

**COC1CCCC1N=[N+]=[N-]**

ion formed,atom,proton affinity (kJ/mol)
C[OH+]C1CCCC1N=[N+]=[N-],O,849.9

**CC(=O)CCC(=O)P(C)C**

ion formed,atom,proton affinity (kJ/mol)
CC(=O)CCC(=O)[PH+](C)C,P,949.5
CC(=O)CCC(=[OH+])P(C)C,O,907.8